Reaction thermochemistry, calculated (gas phase, 298.15 K, ±0.03 eV)

| reaction | heat of reaction (eV) | ΔG (eV) | log10 K |
| --- | --- | --- | --- |
| O=C(Cc1sccc1Cl)ON=CS + Cl (hydrogen chloride) -> O=C(Cc1cccs1)ON=CS + ClCl (chlorine) | 1.243 | 1.209 | -20.4 |
| CC(=O)ON=CS + Cc1cccs1 (2-methylthiophene) -> O=C(Cc1cccs1)ON=CS + C (methane) | -0.034 | 0.096 | -1.6 |
| O=C(Cc1ccc([N+](=O)[O-])s1)ON=CS + O (water) -> O=C(Cc1cccs1)ON=CS + O[N+](=O)[O-] (nitric acid) | 1.125 | 1.053 | -17.8 |
| O=C(Cc1ccc(Cl)s1)ON=CS + Cl (hydrogen chloride) -> O=C(Cc1cccs1)ON=CS + ClCl (chlorine) | 1.089 | 1.061 | -17.9 |
| O=C(Cc1cc([N+](=O)[O-])cs1)ON=CS + O (water) -> O=C(Cc1cccs1)ON=CS + O[N+](=O)[O-] (nitric acid) | 1.236 | 1.166 | -19.7 |
| O=C(ON=CS)C(Cl)c1cccs1 + Cl (hydrogen chloride) -> O=C(Cc1cccs1)ON=CS + ClCl (chlorine) | 1.056 | 1.033 | -17.5 |
| CCc1cccs1 (2-ethylthiophene) + O=CON=CS -> O=C(Cc1cccs1)ON=CS + C (methane) | -0.299 | -0.177 | 3.0 |
| O=C(Cc1cccs1)ONCS -> O=C(Cc1cccs1)ON=CS + [H][H] (hydrogen) | 0.822 | 0.434 | -7.3 |